## Calculated reaction energies (gas phase, 298.15 K, ±3 kJ/mol)

{"reaction": "NC(S)C(=O)OC[N+](=O)[O-] + O ⇌ NC(S)C(=O)O + O=[N+]([O-])CO", "type": "hydrolysis of the C(=O)-O bond", "delta_h_kj_per_mol": -3, "gibbs_energy_of_reaction_kj_per_mol": -10}
{"reaction": "NC(S)C(=O)OC[N+](=O)[O-] + 3 [H][H] ⇌ NCOC(=O)C(N)S + 2 O", "type": "reduction of the nitro group with hydrogen", "delta_h_kj_per_mol": -469, "gibbs_energy_of_reaction_kj_per_mol": -456}
{"reaction": "NC(S)C(=O)OC[N+](=O)[O-] + C ⇌ CC(N)S + O=COC[N+](=O)[O-]", "type": "exchange of groups with methane", "delta_h_kj_per_mol": 30, "gibbs_energy_of_reaction_kj_per_mol": 20}
{"reaction": "NC(S)C(=O)OC[N+](=O)[O-] + ClCl ⇌ NC(S)C(=O)OC(Cl)[N+](=O)[O-] + Cl", "type": "chlorination of a saturated carbon", "delta_h_kj_per_mol": -89, "gibbs_energy_of_reaction_kj_per_mol": -87}
{"reaction": "NC(S)C(=O)OC[N+](=O)[O-] + ClCl ⇌ NC(S)(Cl)C(=O)OC[N+](=O)[O-] + Cl", "type": "chlorination of a saturated carbon", "delta_h_kj_per_mol": -110, "gibbs_energy_of_reaction_kj_per_mol": -106}
{"reaction": "NC(S)C(=O)OC[N+](=O)[O-] + C ⇌ CC(=O)OC[N+](=O)[O-] + NCS", "type": "exchange of groups with methane", "delta_h_kj_per_mol": 6, "gibbs_energy_of_reaction_kj_per_mol": -6}
{"reaction": "NCC(N)C(=O)OCBr + C ⇌ CCN + NCC(=O)OCBr", "type": "exchange of groups with methane", "delta_h_kj_per_mol": 23, "gibbs_energy_of_reaction_kj_per_mol": 10}
{"reaction": "NCC(N)C(=O)OCBr + ClCl ⇌ NC(Cl)C(N)C(=O)OCBr + Cl", "type": "chlorination of a saturated carbon", "delta_h_kj_per_mol": -147, "gibbs_energy_of_reaction_kj_per_mol": -145}
{"reaction": "NCC(N)C(=O)OCBr + C ⇌ CC(N)C(=O)OCBr + CN", "type": "exchange of groups with methane", "delta_h_kj_per_mol": 20, "gibbs_energy_of_reaction_kj_per_mol": 9}
{"reaction": "NCC(N)C(=O)OCBr + N ⇌ NCOC(=O)C(N)CN + Br", "type": "exchange of bromine for amino", "delta_h_kj_per_mol": -12, "gibbs_energy_of_reaction_kj_per_mol": -10}
{"reaction": "NCC(N)C(=O)OCBr + O ⇌ NCC(N)C(=O)O + OCBr", "type": "hydrolysis of the C(=O)-O bond", "delta_h_kj_per_mol": -7, "gibbs_energy_of_reaction_kj_per_mol": -12}
{"reaction": "NCC(N)C(=O)OCBr + Cl ⇌ NCC(N)C(=O)OCCl + Br", "type": "exchange of bromine for chlorine", "delta_h_kj_per_mol": 4, "gibbs_energy_of_reaction_kj_per_mol": 2}
{"reaction": "NCC(N)C(=O)OCBr + ClCl ⇌ NCC(N)C(=O)OC(Cl)Br + Cl", "type": "chlorination of a saturated carbon", "delta_h_kj_per_mol": -107, "gibbs_energy_of_reaction_kj_per_mol": -105}